Proton affinities, computed (isolated molecules, 298.15 K, ±0.02 eV)

N#CCC(F)c1ccc(F)cc1

ion formed	atom	proton affinity (eV)
[NH+]#CCC(F)c1ccc(F)cc1	N	8.163

O=C(CBr)NCC1CC1

ion formed	atom	proton affinity (eV)
[OH+]=C(CBr)NCC1CC1	O	9.143